Geometry, computed (isolated molecules, Å, at the energy minimum)

33
C11H13F3N2O3S
H 2.47 1.15 -0.13
O 0.68 0.59 1.57
N -1.81 0.23 0.62
H 1.12 1.92 -0.96
O -1.09 0.56 -1.50
C 3.01 -2.11 -0.85
O -5.17 0.46 -0.54
C 1.57 0.96 -0.71
C -5.22 0.26 0.79
C 1.98 0.24 -2.00
H 0.20 -1.70 1.04
F 0.30 2.01 3.15
C 0.72 1.89 1.90
H -1.56 0.12 1.58
C 0.83 -1.32 0.23
H -3.54 0.65 -1.85
F -0.05 2.66 1.12
H 0.45 -1.76 -0.69
C 2.28 -1.77 0.45
H 3.94 -2.62 -0.63
C -3.16 0.30 0.33
S 3.51 -0.71 -1.87
H 2.21 0.99 -2.76
C -3.82 0.49 -0.84
N -4.07 0.15 1.37
C 0.59 0.19 0.17
H 2.39 -2.78 -1.44
C -0.85 0.38 -0.33
H 2.84 -1.01 1.01
H -6.19 0.20 1.24
H 2.27 -2.67 1.06
F 1.96 2.40 1.85
H 1.18 -0.37 -2.40
SMILES: O=C(Nc1cocn1)[C@@]1(OC(F)(F)F)CCCSCC1

26
C9H12N2O3
H 1.83 -1.14 -4.10
H -1.05 2.02 5.68
C 0.36 0.16 -3.20
H 0.69 1.48 1.42
N -0.02 0.79 1.56
C 0.47 0.03 -0.70
C -1.64 0.02 3.30
H 2.02 -1.37 -0.10
O -1.89 0.49 4.58
H 0.53 -1.98 -3.25
H 0.62 -2.10 -0.91
H -0.31 0.19 -4.06
C -0.66 0.80 2.80
C 1.30 -1.24 -0.90
H -0.99 1.17 -1.82
C -0.33 -0.10 0.57
H -1.19 -0.57 -1.89
C -0.45 0.23 -1.90
O 2.04 -1.19 -2.10
C -1.03 1.50 4.74
C 1.19 -1.11 -3.23
N -0.27 1.75 3.73
H 1.03 1.02 -3.26
H -2.22 -0.80 2.94
O -1.20 -0.94 0.71
H 1.17 0.88 -0.63
SMILES: O=C(Nc1cocn1)[C@@H]1CCCOC1

33
C11H15N3O2S2
H -2.87 0.56 2.35
N 1.34 2.23 -1.05
H 1.67 3.52 1.69
H -1.70 -3.89 -0.96
C 0.05 -1.07 -0.23
N 0.71 0.01 -0.92
C -2.08 0.06 1.80
O 2.20 5.26 0.62
H 0.24 -0.89 0.83
H -1.65 -1.18 -1.55
C 1.70 3.47 -0.55
C -1.46 -1.08 -0.48
H -1.11 0.41 2.15
C 1.01 1.17 -0.24
S -2.27 0.45 0.05
H -1.94 -4.31 0.73
H 0.48 -2.63 -1.66
H 0.51 0.10 -1.91
C -2.16 -2.21 0.27
H 0.25 -3.33 1.31
C 1.81 3.94 0.72
O 1.01 1.26 0.97
H 0.46 -4.49 0.01
C 0.03 -3.52 0.26
H -3.19 -2.27 -0.08
H 1.38 2.14 -2.05
C 2.29 5.48 -0.70
C -1.48 -3.57 0.07
H 1.73 -2.38 -0.44
S -2.22 -1.74 2.03
H 2.59 6.47 -1.01
N 2.02 4.47 -1.45
C 0.65 -2.42 -0.59
SMILES: O=C(Nc1cocn1)N[C@@H]1CCC[C@H]2SCS[C@@H]12

33
C11H15N3O2S2
H -1.07 0.51 -0.19
H 2.14 -0.26 2.32
H -0.30 -3.17 2.53
S -2.38 -1.21 3.46
N -0.12 0.79 -2.43
H -1.05 0.42 -2.46
H -3.91 -0.05 1.99
H -1.49 -1.41 1.25
O 1.63 1.77 -5.37
C 0.42 1.14 -3.65
H 0.76 -2.27 0.48
N -0.08 0.31 -0.18
C 0.62 0.75 -1.27
H -3.73 0.74 3.57
C 0.07 -2.14 2.52
H 2.58 1.73 -3.49
H 0.13 1.56 -6.77
C 1.66 1.55 -4.01
O 1.80 1.07 -1.24
C 1.16 -1.97 1.46
S -1.96 1.37 2.06
C 0.53 0.47 1.14
H -0.06 0.45 3.18
H 0.94 1.48 1.23
H 0.48 -1.94 3.51
H 2.40 -0.42 0.59
H 2.00 -2.64 1.67
C -0.53 0.26 2.22
C -1.06 -1.17 2.23
N -0.40 1.09 -4.77
C -3.20 0.23 2.77
C 0.38 1.47 -5.73
C 1.66 -0.53 1.38
SMILES: O=C(Nc1cocn1)N[C@@H]1CCC[C@H]2SCS[C@H]12

30
C12H12N4O2
C 0.25 -0.73 -1.17
C -1.22 -0.42 -1.27
C -1.47 1.30 3.65
H 4.03 -1.29 -1.70
H -1.65 -1.25 -3.23
H -2.18 0.44 -3.05
C -1.40 -0.27 -2.79
C 0.86 -0.36 -2.37
H -1.85 -1.19 -0.83
N -0.08 0.19 -3.24
H -1.45 0.52 -0.77
H 0.25 0.78 0.84
N -0.22 0.45 1.66
O -1.90 2.57 3.97
H -1.73 4.38 2.98
N 0.40 -1.70 1.06
H 0.11 0.07 -4.22
H 2.97 -1.93 0.43
H 0.66 -2.60 1.44
C -0.83 1.40 2.46
C -1.49 3.34 2.94
N -0.86 2.71 2.01
H 2.69 -0.27 -3.52
O -0.63 -1.31 3.04
C 1.01 -1.29 -0.15
C 2.38 -1.49 -0.36
H -1.67 0.51 4.34
C 2.97 -1.13 -1.56
C 2.22 -0.55 -2.59
C -0.18 -0.88 2.00
SMILES: O=C(Nc1cocn1)Nc1cccc2c1CCN2